## Bond dissociation enthalpy by substituent, computed (isolated molecules, 298.15 K, machine-learned potential, ±2 kJ/mol)

substituent: molecule; product; bond dissociation enthalpy (kJ/mol)
vinyl: C=CCSCC(N)=O; [CH2]C=C + NC(=O)C[S]; 257.1
cyano: N#CCSCC(N)=O; [CH2]C#N + NC(=O)C[S]; 269.4
methylthio: CSCSCC(N)=O; [CH2]SC + NC(=O)C[S]; 279.4
formyl: NC(=O)CSCC=O; NC(=O)C[S] + [CH2]C=O; 283.9
mercapto: NC(=O)CSCS; NC(=O)C[S] + [CH2]S; 284.5
amino: NCSCC(N)=O; [CH2]N + NC(=O)C[S]; 287.8
acetamido: CC(=O)NCSCC(N)=O; [CH2]NC(C)=O + NC(=O)C[S]; 291.9
methoxycarbonyl: COC(=O)CSCC(N)=O; [CH2]C(=O)OC + NC(=O)C[S]; 294.6
chloro: NC(=O)CSCCl; NC(=O)C[S] + [CH2]Cl; 296.0
methoxy: COCSCC(N)=O; [CH2]OC + NC(=O)C[S]; 302.5
carbamoyl: NC(=O)CSCC(N)=O; [CH2]C(N)=O + NC(=O)C[S]; 304.3
trifluoromethyl: NC(=O)CSCC(F)(F)F; NC(=O)C[S] + [CH2]C(F)(F)F; 310.3
methyl: CCSCC(N)=O; [CH2]C + NC(=O)C[S]; 310.3
acetoxy: CC(=O)OCSCC(N)=O; [CH2]OC(C)=O + NC(=O)C[S]; 310.5
H: CSCC(N)=O; [CH3] + NC(=O)C[S]; 311.9
ethyl: CCCSCC(N)=O; [CH2]CC + NC(=O)C[S]; 312.6
isopropyl: CC(C)CSCC(N)=O; [CH2]C(C)C + NC(=O)C[S]; 314.5
fluoro: NC(=O)CSCF; NC(=O)C[S] + [CH2]F; 314.7
aminomethyl: NCCSCC(N)=O; [CH2]CN + NC(=O)C[S]; 316.9
methylsulfonyl: CS(=O)(=O)CSCC(N)=O; [CH2]S(C)(=O)=O + NC(=O)C[S]; 327.6